Relaxed molecules: calculated positions (Å); atoms in the order of the SMILES, hydrogens last

CO[C@H]1COC(=O)[C@H]1[SiH3]

Positions:
C1 0.746 2.274 0.574
O2 0.577 1.036 -0.086
C3 -0.263 0.142 0.618
C4 -1.742 0.442 0.374
O5 -2.102 -0.280 -0.808
C6 -1.218 -1.284 -1.039
O7 -1.356 -2.062 -1.937
C8 -0.103 -1.227 -0.018
Si9 1.592 -1.563 -0.787
H10 1.214 2.130 1.551
H11 1.393 2.881 -0.051
H12 -0.205 2.795 0.711
H13 -0.015 0.156 1.683
H14 -2.363 0.094 1.202
H15 -1.934 1.496 0.190
H16 -0.303 -2.015 0.713
H17 2.624 -1.180 0.195
H18 1.692 -3.011 -1.040
H19 1.763 -0.820 -2.042

Bonds of each atom but hydrogen, with their lengths:
C1: O2 1.413, H10 1.093, H11 1.085, H12 1.093
O2: C1 1.413, C3 1.414
C3: O2 1.414, C4 1.529, C8 1.518, H13 1.094
C4: C3 1.529, O5 1.431, H14 1.092, H15 1.087
O5: C4 1.431, C6 1.358
C6: O5 1.358, O7 1.196, C8 1.513
O7: C6 1.196
C8: C3 1.518, C6 1.513, Si9 1.891, H16 1.093
Si9: C8 1.891, H17 1.475, H18 1.473, H19 1.468

O=C1OCC[C@H]1Cl

Positions:
O1 -2.017 -0.583 -1.567
C2 -1.164 -0.362 -0.764
O3 -1.376 -0.368 0.572
C4 -0.159 -0.072 1.281
C5 0.726 0.640 0.264
C6 0.301 -0.025 -1.026
Cl7 1.168 -1.567 -1.277
H8 -0.423 0.541 2.136
H9 0.280 -1.009 1.619
H10 0.462 1.698 0.218
H11 1.787 0.544 0.472
H12 0.417 0.563 -1.928

Bonds of each atom but hydrogen, with their lengths:
O1: C2 1.192
C2: O1 1.192, O3 1.353, C6 1.526
O3: C2 1.353, C4 1.439
C4: O3 1.439, C5 1.525, H8 1.085, H9 1.089
C5: C4 1.525, C6 1.512, H10 1.091, H11 1.085
C6: C2 1.526, C5 1.512, Cl7 1.787, H12 1.083
Cl7: C6 1.787

OCC[C@H]1N[C@H]1C(F)F

Positions:
O1 -2.486 -0.244 -0.077
C2 -1.891 0.746 -0.890
C3 -0.401 0.500 -1.082
C4 0.374 0.800 0.178
N5 -0.010 0.052 1.396
C6 1.326 -0.131 0.821
C7 1.586 -1.495 0.273
F8 2.146 -2.269 1.239
F9 2.484 -1.420 -0.744
H10 -1.894 -0.384 0.671
H11 -2.049 1.746 -0.467
H12 -2.402 0.712 -1.850
H13 -0.266 -0.533 -1.400
H14 -0.016 1.135 -1.881
H15 0.595 1.849 0.331
H16 0.040 0.643 2.215
H17 2.174 0.290 1.346
H18 0.689 -1.994 -0.083

Bonds of each atom but hydrogen, with their lengths:
O1: C2 1.412, H10 0.964
C2: O1 1.412, C3 1.522, H11 1.097, H12 1.088
C3: C2 1.522, C4 1.509, H13 1.089, H14 1.091
C4: C3 1.509, N5 1.480, C6 1.479, H15 1.083
N5: C4 1.480, C6 1.466, H16 1.011
C6: C4 1.479, N5 1.466, C7 1.493, H17 1.083
C7: C6 1.493, F8 1.359, F9 1.359, H18 1.086
F8: C7 1.359
F9: C7 1.359

CC[C@H](CN)CCl

Positions:
C1 -0.084 0.239 -2.405
C2 0.661 0.418 -1.089
C3 -0.195 0.153 0.145
C4 0.608 0.379 1.422
N5 -0.257 0.315 2.598
C6 -0.860 -1.213 0.148
Cl7 0.331 -2.548 -0.008
H8 -0.377 -0.799 -2.559
H9 0.542 0.529 -3.247
H10 -0.986 0.853 -2.432
H11 1.529 -0.243 -1.067
H12 1.043 1.439 -1.023
H13 -1.028 0.870 0.143
H14 1.357 -0.409 1.507
H15 1.147 1.328 1.328
H16 -0.796 1.166 2.685
H17 0.292 0.232 3.442
H18 -1.550 -1.330 -0.681
H19 -1.375 -1.376 1.089

Bonds of each atom but hydrogen, with their lengths:
C1: C2 1.523, H8 1.089, H9 1.089, H10 1.091
C2: C1 1.523, C3 1.525, H11 1.091, H12 1.092
C3: C2 1.525, C4 1.525, C6 1.519, H13 1.099
C4: C3 1.525, N5 1.461, H14 1.090, H15 1.095
N5: C4 1.461, H16 1.011, H17 1.010
C6: C3 1.519, Cl7 1.796, H18 1.085, H19 1.085
Cl7: C6 1.796